## Isomers of C15H21NO, computed (isolated molecules, 298.15 K, from a machine-learned potential, ±0.7 kcal/mol)

isomer	enthalpy above the lowest of these (kcal/mol)
c1ccc2c(c1)CC[C@H]2OC[C@@H]1CCCCN1	0.0
C=C[C@H](O/C=C\c1ccc(N)cc1)C(C)(C)C	16.7